Isomers (calculated, isolated molecules, 298.15 K)

C4H10FNO (±1.4 kJ/mol)

isomer	enthalpy above the lowest of these (kJ/mol)
NC[C@@H](CO)CF	46
NCC[C@@H](O)CF	32
C[C@@](N)(O)CCF	0
N[C@@H](CF)CCO	35

C15H27NO3 (±1.2 kJ/mol)

isomer	enthalpy above the lowest of these (kJ/mol)
CC(=O)[C@H]1[C@H](C(C)(C)C)CCO[C@@H]1NCC1COC1	0
CC(=O)[C@@H]1[C@H](NCC2COC2)OCC[C@H]1C(C)(C)C	13
CC(=O)[C@@H]1[C@@H](NCC2COC2)OCC[C@@H]1C(C)(C)C	15
CC(=O)[C@@H]1[C@H](C(C)(C)C)CCO[C@@H]1NCC1COC1	8

C12H16N2 (±1 kJ/mol)

isomer	enthalpy above the lowest of these (kJ/mol)
C(=C\[C@@H]1CCCCN1)/c1ccncc1	0
C(=C/[C@@H]1CCCCN1)/c1ccncc1	6

C11H12O3S (±1 kJ/mol)

isomer	enthalpy above the lowest of these (kJ/mol)
COc1ccc(CC(=O)/C=C(/O)S)cc1	27
COc1ccc(CC(=O)/C=C(\O)S)cc1	0

C6H13FO3 (±1.9 kJ/mol)

isomer	enthalpy above the lowest of these (kJ/mol)
COCCOCOCCF	132
OCCC[C@@H](O)[C@@H](O)CF	8
COC(CF)(CCO)OC	79
COC(CO)(CCF)OC	73
OCCCOCOCCF	83
OCC[C@@H](O)[C@H](O)CCF	0

C18H30BrNO2 (±1.3 kJ/mol)

isomer	enthalpy above the lowest of these (kJ/mol)
CC(=O)[C@@]1(CCCC2CCCCC2)C[C@@](Br)(C=O)CC[C@H]1N	0
CC(=O)[C@@]1(CCCC2CCCCC2)C[C@](Br)(C=O)CC[C@H]1N	1
CC(=O)[C@@]1(CCCC2CCCCC2)C[C@@](Br)(C=O)CC[C@@H]1N	1
CC(=O)[C@@]1(CCCC2CCCCC2)C[C@](Br)(C=O)CC[C@@H]1N	6

C5H6N2O (±1.5 kJ/mol)

isomer	enthalpy above the lowest of these (kJ/mol)
c1noc2c1NCC2	282
N#CC/N=C/CC=O	187
NC(=O)c1ccc[nH]1	0
C[C@@](O)(C#N)CC#N	115
OCc1ccncn1	87

C9H8ClFO2 (±2 kJ/mol)

isomer	enthalpy above the lowest of these (kJ/mol)
O=C(Cc1ccc(Cl)cc1)OCF	27
O=C(O)[C@@H](F)Cc1ccc(Cl)cc1	1
O=C(O)[C@@H](CF)c1ccc(Cl)cc1	0
O=C(Cc1ccc(F)cc1)OCCl	39